Bond dissociation enthalpies of CS(=O)(=O)CC(=O)CCCO (computed, isolated molecules, 298.15 K, ±2 kJ/mol)

bond: radicals formed | bond dissociation enthalpy (kJ/mol)
O-H: CS(=O)(=O)CC(=O)CCC[O] + hydrogen atom ([H]) | 443.3
C-H: [CH2]S(=O)(=O)CC(=O)CCCO + hydrogen atom ([H]) | 440.7
C-H: CS(=O)(=O)[CH]C(=O)CCCO + hydrogen atom ([H]) | 412.9
C-H: CS(=O)(=O)CC(=O)C[CH]CO + hydrogen atom ([H]) | 411.5
C-H: CS(=O)(=O)CC(=O)CC[CH]O + hydrogen atom ([H]) | 402.4
C-O: [CH2]CCC(=O)CS(C)(=O)=O + hydroxyl radical ([OH]) | 400.4
C-H: CS(=O)(=O)CC(=O)[CH]CCO + hydrogen atom ([H]) | 389.0
C-C: CS(=O)(=O)C[C]=O + [CH2]CCO | 374.7
C-C: [CH2]CC(=O)CS(C)(=O)=O + [CH2]O | 368.5
C-C: [CH2]S(C)(=O)=O + O=[C]CCCO | 364.5
C-C: [CH2]C(=O)CS(C)(=O)=O + [CH2]CO | 359.5
C-S: methyl radical ([CH3]) + O=C(CCCO)C[S](=O)=O | 310.3
C-S: C[S](=O)=O + [CH2]C(=O)CCCO | 279.9